## Calculated bond strengths (gas phase, 298.15 K, ±2 kJ/mol)

### C=C(C)CC(O)CO

bond: radicals formed | bond dissociation enthalpy (kJ/mol)
- C-H: [CH]=C(C)CC(O)CO + hydrogen atom, [H] | 468
- O-H: C=C(C)CC([O])CO + hydrogen atom, [H] | 449
- O-H: C=C(C)CC(O)C[O] + hydrogen atom, [H] | 445
- C-C: C=[C]C + [CH2]C(O)CO | 418
- C-C: C=[C]CC(O)CO + methyl radical, [CH3] | 416
- C-O: C=C(C)C[CH]CO + hydroxyl radical, [OH] | 412
- C-H: C=C(C)CC(O)[CH]O + hydrogen atom, [H] | 406
- C-O: [CH2]C(O)CC(=C)C + hydroxyl radical, [OH] | 404
- C-H: C=C(C)C[C](O)CO + hydrogen atom, [H] | 395
- C-H: C=C(C)[CH]C(O)CO + hydrogen atom, [H] | 372
- C-H: [CH2]C(=C)CC(O)CO + hydrogen atom, [H] | 371
- C-C: C=C(C)C[CH]O + [CH2]O | 355
- C-C: [CH2]C(=C)C + O[CH]CO | 311

### COC(=N)CS(C)(=O)=O

- C-H: [CH2]S(=O)(=O)CC(=N)OC + hydrogen atom, [H] | 439
- N-H: COC(=[N])CS(C)(=O)=O + hydrogen atom, [H] | 419
- C-H: [CH2]OC(=N)CS(C)(=O)=O + hydrogen atom, [H] | 416
- C-O: methoxy radical, C[O] + CS(=O)(=O)C[C]=N | 414
- C-H: COC(=N)[CH]S(C)(=O)=O + hydrogen atom, [H] | 407
- C-C: CO[C]=N + [CH2]S(C)(=O)=O | 401
- C-O: methyl radical, [CH3] + CS(=O)(=O)CC(=N)[O] | 331
- C-S: COC(=N)C[S](=O)=O + methyl radical, [CH3] | 308
- C-S: [CH2]C(=N)OC + C[S](=O)=O | 270